**Conformers of COC(=O)[C@@H]1[C@@H]2CCC[C@@H](/C=N/O)C[C@@H]2C[C@H]1C(N)=O, computed (gas phase, atoms numbered as in the SMILES, hydrogens last, machine-learned potential, ±0.1 kcal/mol)**

conformer,shape,energy above the lowest (kcal/mol)
1,C1-O2-C3-O4 0°; O2-C3-C5-C6 -57°; C9-C10-C11-N12 -8°; C11-N12-O13-H34 179°; C16-C17-C18-N19 -161°; hydrogen bond N19-H···O4 2.14 Å,0.00
2,C1-O2-C3-O4 -1°; O2-C3-C5-C6 -58°; C9-C10-C11-N12 143°; C11-N12-O13-H34 -180°; C16-C17-C18-N19 -159°; hydrogen bond N19-H···O4 2.15 Å,0.20
3,C1-O2-C3-O4 0°; O2-C3-C5-C6 -56°; C9-C10-C11-N12 -120°; C11-N12-O13-H34 180°; C16-C17-C18-N19 -161°; hydrogen bond N19-H···O4 2.16 Å,1.35
4,C1-O2-C3-O4 1°; O2-C3-C5-C6 111°; C9-C10-C11-N12 -5°; C11-N12-O13-H34 -179°; C16-C17-C18-N19 -158°,3.12
5,C1-O2-C3-O4 1°; O2-C3-C5-C6 -140°; C9-C10-C11-N12 -112°; C11-N12-O13-H34 -180°; C16-C17-C18-N19 -161°,4.52